Calculated enthalpies of homolysis (isolated molecules, 298.15 K, from a machine-learned potential, ±1.9 kJ/mol)

OCn1ccnc1F

bond  radicals formed                         enthalpy of homolysis (kJ/mol)
C-F   OCn1[c]ncc1 + fluorine atom, [F]        540.9
C-H   OCn1[c]cnc1F + hydrogen atom, [H]       506.1
C-H   OCn1c[c]nc1F + hydrogen atom, [H]       494.9
O-H   [O]Cn1ccnc1F + hydrogen atom, [H]       447.6
C-H   O[CH]n1ccnc1F + hydrogen atom, [H]      398.3
C-O   hydroxyl radical, [OH] + [CH2]n1ccnc1F  381.2
C-N   [CH2]O + FC1=NC=C[N]1                   313.1

OCn1cncc1C=NO

bond  radicals formed                            enthalpy of homolysis (kJ/mol)
C-C   OCn1[c]cnc1 + [CH]=NO                      521.0
C-H   OCn1[c]ncc1C=NO + hydrogen atom, [H]       491.2
C-H   OCn1cn[c]c1C=NO + hydrogen atom, [H]       489.5
O-H   [O]Cn1cncc1C=NO + hydrogen atom, [H]       459.9
C-H   OCn1cncc1[C]=NO + hydrogen atom, [H]       441.1
C-H   O[CH]n1cncc1C=NO + hydrogen atom, [H]      395.0
C-O   hydroxyl radical, [OH] + [CH2]n1cncc1C=NO  394.7
O-H   [O]N=Cc1cncn1CO + hydrogen atom, [H]       369.6
C-N   [CH2]O + ON=CC1=CN=C[N]1                   335.9
N-O   [N]=Cc1cncn1CO + hydroxyl radical, [OH]    265.6

OCn1ncnc1F

bond  radicals formed                         enthalpy of homolysis (kJ/mol)
C-F   OCn1[c]ncn1 + fluorine atom, [F]        543.5
C-H   OCn1n[c]nc1F + hydrogen atom, [H]       497.2
O-H   [O]Cn1ncnc1F + hydrogen atom, [H]       451.3
C-H   O[CH]n1ncnc1F + hydrogen atom, [H]      391.8
C-O   hydroxyl radical, [OH] + [CH2]n1ncnc1F  384.8
C-N   [CH2]O + FC1=NC=N[N]1                   380.5